# Conformers, calculated (isolated molecules, atoms numbered as in the SMILES, hydrogens last, ±0.004 eV)

## COCC(=O)/C=C\CC(=O)OC

conformer: shape, relative energy (eV)
- 1: C1-O2-C3-C4 -180°; O2-C3-C4-O5 -180°; C3-C4-C6-C7 179°; C6-C7-C8-C9 -180°; C7-C8-C9-O10 -4°, 0.000
- 2: C1-O2-C3-C4 -70°; O2-C3-C4-O5 147°; C3-C4-C6-C7 164°; C6-C7-C8-C9 -59°; C7-C8-C9-O10 -14°, 0.005
- 3: C1-O2-C3-C4 75°; O2-C3-C4-O5 -2°; C3-C4-C6-C7 -179°; C6-C7-C8-C9 179°; C7-C8-C9-O10 0°, 0.025
- 4: C1-O2-C3-C4 -180°; O2-C3-C4-O5 -172°; C3-C4-C6-C7 -178°; C6-C7-C8-C9 -69°; C7-C8-C9-O10 -19°, 0.045

## COCC(=O)/C=C/CC(C)=O

- 1: C1-O2-C3-C4 67°; O2-C3-C4-O5 -145°; C3-C4-C6-C7 4°; C6-C7-C8-C9 121°; C7-C8-C9-C10 177°, 0.000
- 2: C1-O2-C3-C4 66°; O2-C3-C4-O5 -130°; C3-C4-C6-C7 6°; C6-C7-C8-C9 -125°; C7-C8-C9-C10 176°, 0.005
- 3: C1-O2-C3-C4 -179°; O2-C3-C4-O5 176°; C3-C4-C6-C7 -180°; C6-C7-C8-C9 115°; C7-C8-C9-C10 -83°, 0.008
- 4: C1-O2-C3-C4 179°; O2-C3-C4-O5 174°; C3-C4-C6-C7 -173°; C6-C7-C8-C9 -125°; C7-C8-C9-C10 -179°, 0.014
- 5: C1-O2-C3-C4 75°; O2-C3-C4-O5 -1°; C3-C4-C6-C7 1°; C6-C7-C8-C9 -128°; C7-C8-C9-C10 172°, 0.018

## COCC(=O)/C=C\CC(C)=O

- 1: C1-O2-C3-C4 70°; O2-C3-C4-O5 -146°; C3-C4-C6-C7 -165°; C6-C7-C8-C9 59°; C7-C8-C9-C10 -160°, 0.000
- 2: C1-O2-C3-C4 -179°; O2-C3-C4-O5 -174°; C3-C4-C6-C7 -177°; C6-C7-C8-C9 -70°; C7-C8-C9-C10 157°, 0.032
- 3: C1-O2-C3-C4 -74°; O2-C3-C4-O5 1°; C3-C4-C6-C7 175°; C6-C7-C8-C9 -174°; C7-C8-C9-C10 174°, 0.045
- 4: C1-O2-C3-C4 180°; O2-C3-C4-O5 -170°; C3-C4-C6-C7 -163°; C6-C7-C8-C9 -106°; C7-C8-C9-C10 89°, 0.050

## COCC(=O)/C=C\CC(F)(F)F

- 1: C1-O2-C3-C4 -180°; O2-C3-C4-O5 -174°; C3-C4-C6-C7 176°; C6-C7-C8-C9 -174°; C7-C8-C9-F10 60°, 0.000
- 2: C1-O2-C3-C4 74°; O2-C3-C4-O5 -157°; C3-C4-C6-C7 -174°; C6-C7-C8-C9 166°; C7-C8-C9-F10 60°, 0.006
- 3: C1-O2-C3-C4 73°; O2-C3-C4-O5 -153°; C3-C4-C6-C7 -170°; C6-C7-C8-C9 161°; C7-C8-C9-F10 61°, 0.006
- 4: C1-O2-C3-C4 73°; O2-C3-C4-O5 -153°; C3-C4-C6-C7 -165°; C6-C7-C8-C9 150°; C7-C8-C9-F10 60°, 0.008
- 5: C1-O2-C3-C4 -75°; O2-C3-C4-O5 1°; C3-C4-C6-C7 -166°; C6-C7-C8-C9 153°; C7-C8-C9-F10 60°, 0.041

## COCC(=O)/C=C/CC(N)=O

- 1: C1-O2-C3-C4 179°; O2-C3-C4-O5 -170°; C3-C4-C6-C7 178°; C6-C7-C8-C9 -110°; C7-C8-C9-N10 30°, 0.000
- 2: C1-O2-C3-C4 176°; O2-C3-C4-O5 -134°; C3-C4-C6-C7 18°; C6-C7-C8-C9 108°; C7-C8-C9-N10 -8°, 0.006
- 3: C1-O2-C3-C4 76°; O2-C3-C4-O5 -3°; C3-C4-C6-C7 1°; C6-C7-C8-C9 133°; C7-C8-C9-N10 -141°, 0.044
- 4: C1-O2-C3-C4 -74°; O2-C3-C4-O5 1°; C3-C4-C6-C7 173°; C6-C7-C8-C9 -113°; C7-C8-C9-N10 23°, 0.046

## COCC(=O)/C=C\CC(N)=O

- 1: C1-O2-C3-C4 74°; O2-C3-C4-O5 -156°; C3-C4-C6-C7 -160°; C6-C7-C8-C9 -99°; C7-C8-C9-N10 88°; hydrogen bond N10-H···O5 2.04 Å, 0.000
- 2: C1-O2-C3-C4 -179°; O2-C3-C4-O5 -172°; C3-C4-C6-C7 157°; C6-C7-C8-C9 99°; C7-C8-C9-N10 -88°; hydrogen bond N10-H···O5 2.03 Å, 0.004
- 3: C1-O2-C3-C4 -72°; O2-C3-C4-O5 150°; C3-C4-C6-C7 -161°; C6-C7-C8-C9 -97°; C7-C8-C9-N10 89°; hydrogen bond N10-H···O5 2.03 Å, 0.019